# Calculated deprotonation enthalpies of O=C(O)N(CO)[N+](=O)[O-] (gas phase, 298.15 K, from a machine-learned potential, ±0.5 kcal/mol)

| ion formed | atom | deprotonation enthalpy (kcal/mol) |
| --- | --- | --- |
| O=C([O-])N(CO)[N+](=O)[O-] | O | 320.1 |